Isomers, calculated (isolated molecules, 298.15 K, from a machine-learned potential, ±1 kJ/mol)

C9H8F3NO3:

| isomer | enthalpy above the lowest of these (kJ/mol) |
| --- | --- |
| O/N=C(\COC(F)(F)F)Oc1ccccc1 | 4.5 |
| O/N=C(/COC(F)(F)F)Oc1ccccc1 | 0.0 |

C14H17FN4O4S:

| isomer | enthalpy above the lowest of these (kJ/mol) |
| --- | --- |
| C=C[C@@H]1C[C@@H]([N+](=O)[O-])[C@@H](F)N[C@@H](SC)[C@@H]1C(=O)Oc1ncccn1 | 15.5 |
| C=C[C@@H]1C[C@@H]([N+](=O)[O-])[C@H](F)N[C@@H](SC)[C@@H]1C(=O)Oc1ncccn1 | 6.0 |
| C=C[C@@H]1C[C@H]([N+](=O)[O-])[C@H](F)N[C@@H](SC)[C@@H]1C(=O)Oc1ncccn1 | 4.2 |
| C=C[C@@H]1C[C@H]([N+](=O)[O-])[C@@H](F)N[C@@H](SC)[C@@H]1C(=O)Oc1ncccn1 | 0.0 |

C7H13FO2Si:

| isomer | enthalpy above the lowest of these (kJ/mol) |
| --- | --- |
| C[Si](C)(C)CC(=O)/C=C(/O)F | 61.6 |
| C[Si](C)(C)CC(=O)/C=C(\O)F | 0.0 |

C7H12FNO:

| isomer | enthalpy above the lowest of these (kJ/mol) |
| --- | --- |
| C=C[C@@H](CO)N/C=C\CF | 0.5 |
| C=C[C@@H](CO)N/C=C/CF | 0.0 |